Conformers, computed (isolated molecules, atoms numbered as in the SMILES, hydrogens last, machine-learned potential, ±0.004 eV)

**CO[C@](O)(CF)S(C)(=O)=O**

conformer	shape	energy above the lowest (eV)
1	C1-O2-C3-O4 65°; O2-C3-O4-H14 73°; O2-C3-C5-F6 -47°; O2-C3-S7-C8 36°; hydrogen bond O4-H···O10 2.14 Å	0.000
2	C1-O2-C3-O4 -54°; O2-C3-O4-H14 87°; O2-C3-C5-F6 179°; O2-C3-S7-C8 160°; hydrogen bond O4-H···O9 2.10 Å	0.101
3	C1-O2-C3-O4 -34°; O2-C3-O4-H14 87°; O2-C3-C5-F6 64°; O2-C3-S7-C8 28°; hydrogen bond O4-H···O9 2.09 Å	0.143
4	C1-O2-C3-O4 -56°; O2-C3-O4-H14 93°; O2-C3-C5-F6 -66°; O2-C3-S7-C8 148°; hydrogen bond O4-H···O9 2.00 Å	0.166

**CO[C@](O)(CF)c1ccc(F)cc1**

conformer	shape	energy above the lowest (eV)
1	C1-O2-C3-O4 -56°; O2-C3-O4-H17 -70°; O2-C3-C5-F6 70°; O2-C3-C7-C8 -141°	0.000
2	C1-O2-C3-O4 -57°; O2-C3-O4-H17 -65°; O2-C3-C5-F6 179°; O2-C3-C7-C8 38°	0.091
3	C1-O2-C3-O4 -64°; O2-C3-O4-H17 -51°; O2-C3-C5-F6 -63°; O2-C3-C7-C8 -137°	0.100
4	C1-O2-C3-O4 64°; O2-C3-O4-H17 68°; O2-C3-C5-F6 -53°; O2-C3-C7-C8 -157°	0.100
5	C1-O2-C3-O4 60°; O2-C3-O4-H17 -90°; O2-C3-C5-F6 80°; O2-C3-C7-C8 39°	0.145

**CO[C@](O)(CN(C)C)C(C)=O**

conformer	shape	energy above the lowest (eV)
1	C1-O2-C3-O4 -52°; O2-C3-O4-H15 111°; O2-C3-C5-N6 -160°; C3-C5-N6-C7 -80°; O2-C3-C9-C10 60°; hydrogen bond O4-H···O11 1.95 Å	0.000
2	C1-O2-C3-O4 -59°; O2-C3-O4-H15 -87°; O2-C3-C5-N6 81°; C3-C5-N6-C7 148°; O2-C3-C9-C10 -148°; hydrogen bond O4-H···N6 1.99 Å	0.052
3	C1-O2-C3-O4 50°; O2-C3-O4-H15 115°; O2-C3-C5-N6 -60°; C3-C5-N6-C7 79°; O2-C3-C9-C10 48°; hydrogen bond O4-H···O11 1.93 Å	0.106
4	C1-O2-C3-O4 48°; O2-C3-O4-H15 -128°; O2-C3-C5-N6 143°; C3-C5-N6-C7 87°; O2-C3-C9-C10 -55°; hydrogen bond O4-H···N6 1.88 Å	0.110
5	C1-O2-C3-O4 -175°; O2-C3-O4-H15 -91°; O2-C3-C5-N6 75°; C3-C5-N6-C7 150°; O2-C3-C9-C10 -66°; hydrogen bond O4-H···N6 2.01 Å	0.120

**CO[C@](O)(CN)C(N)=O**

conformer	shape	energy above the lowest (eV)
1	C1-O2-C3-O4 -61°; O2-C3-O4-H13 110°; O2-C3-C5-N6 -51°; C3-C5-N6-H16 -176°; O2-C3-C7-N8 68°; hydrogen bond O4-H···O9 1.93 Å; hydrogen bond N8-H···N6 2.03 Å	0.000
2	C1-O2-C3-O4 -64°; O2-C3-O4-H13 -82°; O2-C3-C5-N6 71°; C3-C5-N6-H16 165°; O2-C3-C7-N8 -128°; hydrogen bond O4-H···N6 2.06 Å	0.095
3	C1-O2-C3-O4 51°; O2-C3-O4-H13 94°; O2-C3-C5-N6 -48°; C3-C5-N6-H16 62°; O2-C3-C7-N8 77°; hydrogen bond O4-H···O9 1.94 Å; hydrogen bond N8-H···N6 2.05 Å	0.099
4	C1-O2-C3-O4 -51°; O2-C3-O4-H13 129°; O2-C3-C5-N6 -50°; C3-C5-N6-H16 54°; O2-C3-C7-N8 42°; hydrogen bond O4-H···O9 1.98 Å	0.185